Computed reaction enthalpies from bond strengths (gas phase, 298.15 K, bond dissociation enthalpies in kcal/mol, machine-learned potential, ±0.4 kcal/mol):

CC(C)COCS + C -> CC + CCCOCS: ΔH 4.6 kcal/mol
  broken: C-C in CC(C)COCS 89.7, C-H in C 104.7
  formed: C-C in CC 90.0, C-H in CCCOCS 99.8

FCC=CC[SiH3] + Cl -> FCC=CCl + C[SiH3]: ΔH 6.5 kcal/mol
  broken: C-C in FCC=CC[SiH3] 99.8, Cl-H in Cl 103.0
  formed: C-Cl in FCC=CCl 94.8, C-H in C[SiH3] 101.5